Calculated bonds broken and formed (gas phase, 298.15 K, bond dissociation enthalpies in kJ/mol, from a machine-learned potential, ±2 kJ/mol):

COC(=O)c1cc2cccc(F)c2[nH]1 + [H][H] → COC(=O)c1cc2ccccc2[nH]1 + F; broken C-F in COC(=O)c1cc2cccc(F)c2[nH]1 527, H-H in [H][H] 435; formed C-H in COC(=O)c1cc2ccccc2[nH]1 476, F-H in F 570; ΔH 962 - 1046 = -84 kJ/mol